Relaxed molecules: computed positions (Å); atoms in the order of the SMILES, hydrogens last

# O=C(CCCl)[C@@H](O)CCO

Bonds of each atom but hydrogen, with their lengths:
O1: C2 1.215
C2: O1 1.215, C3 1.506, C6 1.519
C3: C2 1.506, C4 1.512, H11 1.091, H12 1.092
C4: C3 1.512, Cl5 1.783, H13 1.085, H14 1.084
Cl5: C4 1.783
C6: C2 1.519, O7 1.409, C8 1.528, H15 1.098
O7: C6 1.409, H16 0.969
C8: C6 1.528, C9 1.523, H17 1.093, H18 1.092
C9: C8 1.523, O10 1.411, H19 1.088, H20 1.097
O10: C9 1.411, H21 0.963

C6 [C@@H]: H15, O7, C8 clockwise seen from C2

| atom | x (Å) | y (Å) | z (Å) |
| --- | --- | --- | --- |
| O1 | 0.104 | 0.604 | -2.109 |
| C2 | -0.307 | 0.437 | -0.978 |
| C3 | -1.120 | 1.480 | -0.257 |
| C4 | -1.487 | 2.630 | -1.168 |
| Cl5 | -2.454 | 3.831 | -0.272 |
| C6 | 0.001 | -0.866 | -0.261 |
| O7 | 0.730 | -1.707 | -1.125 |
| C8 | 0.759 | -0.629 | 1.044 |
| C9 | 1.195 | -1.934 | 1.698 |
| O10 | 2.277 | -2.548 | 1.033 |
| H11 | -2.015 | 1.013 | 0.158 |
| H12 | -0.544 | 1.844 | 0.596 |
| H13 | -0.604 | 3.138 | -1.542 |
| H14 | -2.082 | 2.299 | -2.012 |
| H15 | -0.958 | -1.346 | -0.026 |
| H16 | 0.846 | -1.208 | -1.947 |
| H17 | 0.108 | -0.088 | 1.735 |
| H18 | 1.642 | -0.016 | 0.854 |
| H19 | 1.533 | -1.737 | 2.713 |
| H20 | 0.336 | -2.613 | 1.763 |
| H21 | 2.039 | -2.587 | 0.101 |

# CC(=O)O[C@@H](CCl)CC(C)C

Bonds of each atom but hydrogen, with their lengths:
C1: C2 1.499, H12 1.087, H13 1.088, H14 1.084
C2: C1 1.499, O3 1.205, O4 1.348
O3: C2 1.205
O4: C2 1.348, C5 1.437
C5: O4 1.437, C6 1.515, C8 1.513, H15 1.091
C6: C5 1.515, Cl7 1.785, H16 1.085, H17 1.087
Cl7: C6 1.785
C8: C5 1.513, C9 1.528, H18 1.094, H19 1.091
C9: C8 1.528, C10 1.525, C11 1.524, H20 1.092
C10: C9 1.525, H21 1.089, H22 1.089, H23 1.092
C11: C9 1.524, H24 1.092, H25 1.090, H26 1.089

C5 [C@@H]: H15, C6, C8 clockwise seen from O4

| atom | x (Å) | y (Å) | z (Å) |
| --- | --- | --- | --- |
| C1 | 1.077 | 3.275 | -0.783 |
| C2 | 1.455 | 1.825 | -0.803 |
| O3 | 2.279 | 1.324 | -1.525 |
| O4 | 0.739 | 1.133 | 0.105 |
| C5 | 1.010 | -0.275 | 0.194 |
| C6 | 2.300 | -0.521 | 0.950 |
| Cl7 | 2.251 | 0.098 | 2.624 |
| C8 | -0.205 | -0.920 | 0.825 |
| C9 | -1.505 | -0.726 | 0.046 |
| C10 | -1.419 | -1.299 | -1.365 |
| C11 | -2.653 | -1.369 | 0.814 |
| H12 | 0.020 | 3.381 | -1.015 |
| H13 | 1.238 | 3.678 | 0.215 |
| H14 | 1.676 | 3.814 | -1.508 |
| H15 | 1.178 | -0.655 | -0.815 |
| H16 | 3.131 | -0.031 | 0.454 |
| H17 | 2.491 | -1.589 | 1.010 |
| H18 | -0.001 | -1.991 | 0.919 |
| H19 | -0.322 | -0.527 | 1.836 |
| H20 | -1.695 | 0.347 | -0.025 |
| H21 | -2.381 | -1.220 | -1.869 |
| H22 | -0.683 | -0.780 | -1.977 |
| H23 | -1.146 | -2.356 | -1.331 |
| H24 | -2.497 | -2.446 | 0.903 |
| H25 | -3.604 | -1.212 | 0.304 |
| H26 | -2.734 | -0.959 | 1.820 |

# CC(=O)OCC(=O)/C=C/S(C)(=O)=O

Bonds of each atom but hydrogen, with their lengths:
C1: C2 1.493, H14 1.083, H15 1.087, H16 1.089
C2: C1 1.493, O3 1.203, O4 1.356
O3: C2 1.203
O4: C2 1.356, C5 1.410
C5: O4 1.410, C6 1.515, H17 1.089, H18 1.091
C6: C5 1.515, O7 1.207, C8 1.493
O7: C6 1.207
C8: C6 1.493, C9 1.331, H19 1.083
C9: C8 1.331, S10 1.760, H20 1.083
S10: C9 1.760, C11 1.764, O12 1.433, O13 1.430
C11: S10 1.764, H21 1.087, H22 1.087, H23 1.086
O12: S10 1.433
O13: S10 1.430

C8=C9 E: C6 and S10 on opposite sides

| atom | x (Å) | y (Å) | z (Å) |
| --- | --- | --- | --- |
| C1 | 2.044 | 2.670 | 3.250 |
| C2 | 1.912 | 1.645 | 2.172 |
| O3 | 1.917 | 0.451 | 2.319 |
| O4 | 1.774 | 2.232 | 0.957 |
| C5 | 1.509 | 1.326 | -0.090 |
| C6 | 0.091 | 0.796 | -0.028 |
| O7 | -0.707 | 1.170 | 0.797 |
| C8 | -0.247 | -0.217 | -1.072 |
| C9 | -1.475 | -0.724 | -1.147 |
| S10 | -1.887 | -1.860 | -2.426 |
| C11 | -2.292 | -3.326 | -1.532 |
| O12 | -0.706 | -2.114 | -3.196 |
| O13 | -3.078 | -1.377 | -3.054 |
| H14 | 2.365 | 2.189 | 4.166 |
| H15 | 2.746 | 3.446 | 2.954 |
| H16 | 1.072 | 3.137 | 3.402 |
| H17 | 1.642 | 1.874 | -1.022 |
| H18 | 2.201 | 0.483 | -0.071 |
| H19 | 0.513 | -0.536 | -1.775 |
| H20 | -2.271 | -0.429 | -0.475 |
| H21 | -3.115 | -3.113 | -0.855 |
| H22 | -2.598 | -4.053 | -2.280 |
| H23 | -1.412 | -3.672 | -0.998 |

# C=C[C@@H](C)N/C=C\CC

Bonds of each atom but hydrogen, with their lengths:
C1: C2 1.331, H10 1.080, H11 1.083
C2: C1 1.331, C3 1.500, H12 1.085
C3: C2 1.500, C4 1.521, N5 1.461, H13 1.098
C4: C3 1.521, H14 1.089, H15 1.091, H16 1.089
N5: C3 1.461, C6 1.393, H17 1.009
C6: N5 1.393, C7 1.340, H18 1.083
C7: C6 1.340, C8 1.500, H19 1.081
C8: C7 1.500, C9 1.530, H20 1.095, H21 1.091
C9: C8 1.530, H22 1.090, H23 1.090, H24 1.090

C3 [C@@H]: H13, C4, N5 clockwise seen from C2
C6=C7 Z: N5 and C8 on the same side

| atom | x (Å) | y (Å) | z (Å) |
| --- | --- | --- | --- |
| C1 | 2.219 | 2.375 | -1.468 |
| C2 | 0.961 | 2.024 | -1.212 |
| C3 | 0.475 | 1.556 | 0.128 |
| C4 | -0.542 | 2.533 | 0.697 |
| N5 | -0.170 | 0.252 | -0.009 |
| C6 | 0.626 | -0.830 | -0.379 |
| C7 | 0.457 | -2.098 | 0.020 |
| C8 | -0.610 | -2.550 | 0.972 |
| C9 | -1.939 | -2.848 | 0.274 |
| H10 | 2.517 | 2.735 | -2.442 |
| H11 | 2.983 | 2.313 | -0.703 |
| H12 | 0.204 | 2.077 | -1.987 |
| H13 | 1.337 | 1.503 | 0.806 |
| H14 | -1.390 | 2.630 | 0.020 |
| H15 | -0.909 | 2.187 | 1.664 |
| H16 | -0.089 | 3.514 | 0.834 |
| H17 | -0.780 | 0.048 | 0.769 |
| H18 | 1.406 | -0.577 | -1.086 |
| H19 | 1.105 | -2.846 | -0.416 |
| H20 | -0.772 | -1.791 | 1.744 |
| H21 | -0.270 | -3.443 | 1.499 |
| H22 | -1.810 | -3.630 | -0.474 |
| H23 | -2.696 | -3.177 | 0.986 |
| H24 | -2.309 | -1.960 | -0.238 |